Bonds broken and formed, calculated (gas phase, 298.15 K, bond dissociation enthalpies in kJ/mol, ±2 kJ/mol)

CCCC(N)CC(C)=O + hydrogen peroxide (OO) -> water (O) + CC(=O)CC(N)CC(C)O; broken H-C in CCCC(N)CC(C)=O 410, O-O in hydrogen peroxide (OO) 210; formed H-O in water (O) 496, C-O in CC(=O)CC(N)CC(C)O 403; ΔH 620 - 899 = -279 kJ/mol

COC(=O)C=CC=N + hydrogen peroxide (OO) -> COC(=O)C=CC(=N)O + water (O); broken C-H in COC(=O)C=CC=N 407, O-O in hydrogen peroxide (OO) 210; formed C-O in COC(=O)C=CC(=N)O 450, H-O in water (O) 496; ΔH 617 - 946 = -329 kJ/mol